**Proton affinities of O=C(Nc1nn[nH]n1)Oc1ccc2[nH]cnc2c1O, calculated (isolated molecules, 298.15 K, from a machine-learned potential, ±0.03 eV)**

{"ion_formed": "O=C(Nc1nn[nH]n1)Oc1ccc2[nH]c[nH+]c2c1O", "atom": "N", "proton_affinity_ev": 10.205}
{"ion_formed": "O=C(Nc1n[nH]n[nH+]1)Oc1ccc2[nH]cnc2c1O", "atom": "N", "proton_affinity_ev": 9.563}
{"ion_formed": "Oc1c(OC(=[OH+])Nc2nn[nH]n2)ccc2[nH]cnc12", "atom": "O", "proton_affinity_ev": 9.405}
{"ion_formed": "O=C(Nc1nn[nH][nH+]1)Oc1ccc2[nH]cnc2c1O", "atom": "N", "proton_affinity_ev": 9.045}
{"ion_formed": "O=C(Nc1nn[nH]n1)[OH+]c1ccc2[nH]cnc2c1O", "atom": "O", "proton_affinity_ev": 8.389}
{"ion_formed": "O=C(Nc1n[nH][nH+]n1)Oc1ccc2[nH]cnc2c1O", "atom": "N", "proton_affinity_ev": 8.376}